Calculated geometry (isolated molecules, Å, at the energy minimum):

**C#CCNc1cccc(SC)c1, C10H11NS**

23
C10H11NS
H -0.719 -0.628 3.329
H -2.255 -0.717 0.862
C 1.760 0.740 -1.069
C 1.589 1.663 -3.918
C -1.206 -1.234 2.564
H 1.164 -0.381 2.081
S 0.008 1.225 -3.190
C 0.950 -0.074 1.068
H -0.544 -2.082 2.352
C -3.522 -2.161 3.499
C -2.471 -1.737 3.090
C -0.596 0.338 -0.734
H 1.364 1.980 -4.934
H -4.445 -2.532 3.871
C -0.362 -0.071 0.581
C 1.987 0.334 0.240
H 2.055 2.488 -3.384
H 2.589 1.046 -1.687
H -1.611 0.349 -1.113
N -1.443 -0.425 1.381
H 2.259 0.807 -3.954
C 0.452 0.741 -1.557
H 2.999 0.332 0.623

Rotational constants (GHz): 2.301, 0.337, 0.296

**C#CCNc1ccccc1, C9H9N**

19
C9H9N
C 0.531 -0.713 -1.998
H -0.084 4.184 0.466
N -0.936 -0.160 1.365
C -0.594 3.275 0.665
C -0.315 -0.231 -1.003
H -1.145 0.402 -1.278
C -1.837 0.958 1.165
H 2.279 -1.874 -2.462
C -0.078 -0.556 0.334
H -0.466 -0.120 2.256
H 0.331 -0.452 -3.028
C 1.028 -1.353 0.648
C -1.172 2.240 0.885
H -2.443 1.057 2.064
C 1.624 -1.509 -1.685
H 2.717 -2.435 -0.082
H -2.525 0.721 0.354
H 1.218 -1.610 1.682
C 1.868 -1.822 -0.350

Rotational constants (GHz): 2.762, 0.864, 0.769

**C#Cc1cccc(NCBr)c1, C9H8BrN**

19
C9H8BrN
C -1.129 0.220 4.144
H 0.617 -2.960 -0.236
C -0.049 -1.671 1.335
H 0.018 2.288 -1.173
H 0.197 2.082 -3.461
C -0.034 0.338 -0.614
C 0.322 -1.955 0.030
H -0.056 -2.440 2.092
C -0.404 0.633 0.698
C 0.419 1.215 -2.854
H -0.697 1.640 0.964
H -1.420 0.448 5.139
Br 2.427 1.067 -2.971
C -0.411 -0.362 1.673
C -0.798 -0.043 3.013
H 0.073 0.305 -3.326
C 0.341 -0.964 -0.946
H 0.669 -1.208 -1.945
N -0.084 1.366 -1.563

Rotational constants (GHz): 2.127, 0.323, 0.307

**C#Cc1cccc(NCC(=O)OC)c1, C11H11NO2**

25
C11H11NO2
C -1.842 4.642 0.150
C -1.277 2.318 1.267
H -0.191 1.629 -0.442
C -0.528 1.376 0.552
C -1.411 0.800 3.122
H -0.426 -1.088 2.875
H 2.377 -2.924 -4.338
C 2.103 -3.166 -3.319
C -1.723 2.033 2.556
O 1.646 -1.935 -2.742
H -0.181 -0.478 -1.502
C 0.746 -0.706 -0.960
H -2.072 5.577 -0.297
O 1.267 -3.050 -0.830
H -2.302 2.765 3.099
H 2.960 -3.542 -2.767
H 1.468 0.067 -1.230
C -0.667 -0.135 2.423
C -0.216 0.142 1.124
N 0.558 -0.792 0.460
H -1.752 0.567 4.120
C -1.583 3.579 0.661
C 1.248 -2.031 -1.473
H 0.488 -1.742 0.789
H 1.309 -3.908 -3.297

Rotational constants (GHz): 1.494, 0.292, 0.246

**C#Cc1cccc(NCC)c1, C10H11N**

22
C10H11N
C -2.927 -1.462 0.422
H 4.045 -0.718 1.568
H 4.032 0.135 0.029
C -2.087 -0.470 -0.177
N 1.402 0.752 0.075
H 0.209 2.193 -1.768
C 3.534 0.053 0.996
H 1.969 -1.268 0.322
C -2.595 0.381 -1.158
H 1.595 -0.386 1.799
C -0.751 -0.368 0.228
H -3.626 0.292 -1.467
C -1.754 1.332 -1.727
C -0.434 1.442 -1.326
C -3.630 -2.301 0.932
C 0.087 0.592 -0.338
C 2.070 -0.296 0.821
H -0.386 -1.046 0.985
H 3.642 1.002 1.519
H -4.249 -3.039 1.379
H -2.133 1.995 -2.492
H 1.987 1.185 -0.622

Rotational constants (GHz): 1.894, 0.657, 0.492

**C#Cc1cccc(NCCC)c1, C11H13N**

25
C11H13N
C 1.787 -2.968 0.356
C -0.875 1.387 0.000
C -1.851 2.436 0.496
H -2.837 1.980 0.595
C -1.915 3.635 -0.437
C 0.679 -0.993 -0.514
C 1.183 -2.738 1.588
N -0.832 0.266 0.916
C 0.334 -1.661 1.772
H -2.223 3.333 -1.438
H -0.942 4.119 -0.520
H -2.628 4.376 -0.079
H 3.102 -2.645 -4.000
H 0.118 1.836 -0.137
C 1.531 -2.089 -0.696
H -0.137 -1.498 2.734
H 0.505 -0.328 -1.346
H -1.202 1.031 -0.979
H -0.928 0.532 1.883
C 2.140 -2.301 -1.974
H -1.550 2.764 1.495
C 0.064 -0.774 0.719
H 2.447 -3.808 0.205
H 1.377 -3.409 2.413
C 2.652 -2.482 -3.053

Rotational constants (GHz): 1.593, 0.464, 0.362